Bond dissociation enthalpy by substituent, computed (isolated molecules, 298.15 K, machine-learned potential, ±2 kJ/mol):

substituent: molecule, product, bond dissociation enthalpy (kJ/mol)
methoxy: COC1CCN(OC)CC1, COC1[CH]CN(OC)CC1 + [H], 422.7
methylthio: CON1CCC(SC)CC1, CON1C[CH]C(SC)CC1 + [H], 420.8
tert-butyl: CON1CCC(C(C)(C)C)CC1, CON1C[CH]C(C(C)(C)C)CC1 + [H], 411.2
acetoxy: CON1CCC(OC(C)=O)CC1, CON1C[CH]C(OC(C)=O)CC1 + [H], 426.0
aminomethyl: CON1CCC(CN)CC1, CON1C[CH]C(CN)CC1 + [H], 420.3
mercapto: CON1CCC(S)CC1, CON1C[CH]C(S)CC1 + [H], 421.6
ethyl: CCC1CCN(OC)CC1, CCC1[CH]CN(OC)CC1 + [H], 419.6
nitro: CON1CCC([N+](=O)[O-])CC1, CON1C[CH]C([N+](=O)[O-])CC1 + [H], 421.4
fluoro: CON1CCC(F)CC1, CON1C[CH]C(F)CC1 + [H], 427.0
H: CON1CCCCC1, CON1C[CH]CCC1 + [H], 419.3
carboxy: CON1CCC(C(=O)O)CC1, CON1C[CH]C(C(=O)O)CC1 + [H], 419.8
acetyl: CON1CCC(C(C)=O)CC1, CON1C[CH]C(C(C)=O)CC1 + [H], 419.1
methylsulfonyl: CON1CCC(S(C)(=O)=O)CC1, CON1C[CH]C(S(C)(=O)=O)CC1 + [H], 419.5
phenyl: CON1CCC(c2ccccc2)CC1, CON1C[CH]C(c2ccccc2)CC1 + [H], 414.0
amino: CON1CCC(N)CC1, CON1C[CH]C(N)CC1 + [H], 421.3
acetamido: CON1CCC(NC(C)=O)CC1, CON1C[CH]C(NC(C)=O)CC1 + [H], 421.1
chloro: CON1CCC(Cl)CC1, CON1C[CH]C(Cl)CC1 + [H], 416.3
formyl: CON1CCC(C=O)CC1, CON1C[CH]C(C=O)CC1 + [H], 420.8
hydroxy: CON1CCC(O)CC1, CON1C[CH]C(O)CC1 + [H], 421.9
dimethylamino: CON1CCC(N(C)C)CC1, CON1C[CH]C(N(C)C)CC1 + [H], 418.5
methyl: CON1CCC(C)CC1, CON1C[CH]C(C)CC1 + [H], 420.3
vinyl: C=CC1CCN(OC)CC1, C=CC1[CH]CN(OC)CC1 + [H], 418.5
benzyl: CON1CCC(Cc2ccccc2)CC1, CON1C[CH]C(Cc2ccccc2)CC1 + [H], 415.0
ethynyl: C#CC1CCN(OC)CC1, C#CC1[CH]CN(OC)CC1 + [H], 423.9
hydroxymethyl: CON1CCC(CO)CC1, CON1C[CH]C(CO)CC1 + [H], 420.6
trifluoromethyl: CON1CCC(C(F)(F)F)CC1, CON1C[CH]C(C(F)(F)F)CC1 + [H], 423.9
bromo: CON1CCC(Br)CC1, CON1C[CH]C(Br)CC1 + [H], 407.9
methoxycarbonyl: COC(=O)C1CCN(OC)CC1, COC(=O)C1[CH]CN(OC)CC1 + [H], 422.1
isopropyl: CON1CCC(C(C)C)CC1, CON1C[CH]C(C(C)C)CC1 + [H], 404.1
cyano: CON1CCC(C#N)CC1, CON1C[CH]C(C#N)CC1 + [H], 425.2
cyclopropyl: CON1CCC(C2CC2)CC1, CON1C[CH]C(C2CC2)CC1 + [H], 420.4
carbamoyl: CON1CCC(C(N)=O)CC1, CON1C[CH]C(C(N)=O)CC1 + [H], 423.9

isopropyl: CC(C)CC(=O)N(C)CCO, CC(C)CC(=O)N(C)[CH]CO + [H], 395.5
vinyl: C=CCC(=O)N(C)CCO, C=CCC(=O)N(C)[CH]CO + [H], 396.5
acetyl: CC(=O)CC(=O)N(C)CCO, CC(=O)CC(=O)N(C)[CH]CO + [H], 396.3
carbamoyl: CN(CCO)C(=O)CC(N)=O, CN([CH]CO)C(=O)CC(N)=O + [H], 402.4
methyl: CCC(=O)N(C)CCO, CCC(=O)N(C)[CH]CO + [H], 394.9
cyano: CN(CCO)C(=O)CC#N, CN([CH]CO)C(=O)CC#N + [H], 395.7
trifluoromethyl: CN(CCO)C(=O)CC(F)(F)F, CN([CH]CO)C(=O)CC(F)(F)F + [H], 397.9
hydroxymethyl: CN(CCO)C(=O)CCO, CN([CH]CO)C(=O)CCO + [H], 395.4
chloro: CN(CCO)C(=O)CCl, CN([CH]CO)C(=O)CCl + [H], 394.6
benzyl: CN(CCO)C(=O)CCc1ccccc1, CN([CH]CO)C(=O)CCc1ccccc1 + [H], 398.5
methylthio: CSCC(=O)N(C)CCO, CSCC(=O)N(C)[CH]CO + [H], 395.5
4-chlorophenyl: CN(CCO)C(=O)Cc1ccc(Cl)cc1, CN([CH]CO)C(=O)Cc1ccc(Cl)cc1 + [H], 398.0
acetoxy: CC(=O)OCC(=O)N(C)CCO, CC(=O)OCC(=O)N(C)[CH]CO + [H], 403.2
bromo: CN(CCO)C(=O)CBr, CN([CH]CO)C(=O)CBr + [H], 394.1
methylsulfonyl: CN(CCO)C(=O)CS(C)(=O)=O, CN([CH]CO)C(=O)CS(C)(=O)=O + [H], 402.3
amino: CN(CCO)C(=O)CN, CN([CH]CO)C(=O)CN + [H], 398.9
H: CC(=O)N(C)CCO, CC(=O)N(C)[CH]CO + [H], 391.9
hydroxy: CN(CCO)C(=O)CO, CN([CH]CO)C(=O)CO + [H], 394.3
acetamido: CC(=O)NCC(=O)N(C)CCO, CC(=O)NCC(=O)N(C)[CH]CO + [H], 404.5
mercapto: CN(CCO)C(=O)CS, CN([CH]CO)C(=O)CS + [H], 393.4
ethynyl: C#CCC(=O)N(C)CCO, C#CCC(=O)N(C)[CH]CO + [H], 394.4
aminomethyl: CN(CCO)C(=O)CCN, CN([CH]CO)C(=O)CCN + [H], 402.2
methoxycarbonyl: COC(=O)CC(=O)N(C)CCO, COC(=O)CC(=O)N(C)[CH]CO + [H], 401.0
formyl: CN(CCO)C(=O)CC=O, CN([CH]CO)C(=O)CC=O + [H], 397.1
phenyl: CN(CCO)C(=O)Cc1ccccc1, CN([CH]CO)C(=O)Cc1ccccc1 + [H], 397.4
carboxy: CN(CCO)C(=O)CC(=O)O, CN([CH]CO)C(=O)CC(=O)O + [H], 394.6
dimethylamino: CN(C)CC(=O)N(C)CCO, CN(C)CC(=O)N(C)[CH]CO + [H], 401.5
allyl: C=CCCC(=O)N(C)CCO, C=CCCC(=O)N(C)[CH]CO + [H], 391.8
cyclopropyl: CN(CCO)C(=O)CC1CC1, CN([CH]CO)C(=O)CC1CC1 + [H], 393.9
propynyl: CC#CCC(=O)N(C)CCO, CC#CCC(=O)N(C)[CH]CO + [H], 395.9
nitro: CN(CCO)C(=O)C[N+](=O)[O-], CN([CH]CO)C(=O)C[N+](=O)[O-] + [H], 394.3
ethyl: CCCC(=O)N(C)CCO, CCCC(=O)N(C)[CH]CO + [H], 394.6
methoxy: COCC(=O)N(C)CCO, COCC(=O)N(C)[CH]CO + [H], 395.9
fluoro: CN(CCO)C(=O)CF, CN([CH]CO)C(=O)CF + [H], 402.4
tert-butyl: CN(CCO)C(=O)CC(C)(C)C, CN([CH]CO)C(=O)CC(C)(C)C + [H], 414.1

isopropyl: CCCC(=O)C(C)C, [CH2]CC + CC(C)[C]=O, 349.4
aminomethyl: CCCC(=O)CN, [CH2]CC + NC[C]=O, 349.8
carbamoyl: CCCC(=O)C(N)=O, [CH2]CC + NC(=O)[C]=O, 373.7
2-oxopropyl: CCCC(=O)CC(C)=O, [CH2]CC + CC(=O)C[C]=O, 356.5
benzyl: CCCC(=O)Cc1ccccc1, [CH2]CC + O=[C]Cc1ccccc1, 355.3
mercapto: CCCC(=O)S, [CH2]CC + O=[C]S, 341.6
carboxymethyl: CCCC(=O)CC(=O)O, [CH2]CC + O=[C]CC(=O)O, 358.9
dihydroxyboryl: CCCC(=O)B(O)O, [CH2]CC + O=[C]B(O)O, 331.4
H: CCCC=O, [CH2]CC + [CH]=O, 350.2
phenyl: CCCC(=O)c1ccccc1, [CH2]CC + O=[C]c1ccccc1, 352.4
carboxy: CCCC(=O)C(=O)O, [CH2]CC + O=[C]C(=O)O, 370.0
vinyl: C=CC(=O)CCC, C=C[C]=O + [CH2]CC, 350.3